Bond strengths of O=C(C=CC(O)C(F)(F)F)c1ccncc1 (computed, gas phase, 298.15 K, from a machine-learned potential, ±0.03 eV):

{"bond": "C-C", "radicals_formed": "O=C(C=C[CH]O)c1ccncc1 + F[C](F)F", "bond_dissociation_enthalpy_ev": 2.834}
{"bond": "C-H", "radicals_formed": "O=C(C=C[C](O)C(F)(F)F)c1ccncc1 + [H] (hydrogen atom)", "bond_dissociation_enthalpy_ev": 3.075}
{"bond": "C-O", "radicals_formed": "O=C(C=C[CH]C(F)(F)F)c1ccncc1 + [OH] (hydroxyl radical)", "bond_dissociation_enthalpy_ev": 3.436}
{"bond": "C-C", "radicals_formed": "O=[C]C=CC(O)C(F)(F)F + [c]1ccncc1", "bond_dissociation_enthalpy_ev": 4.161}
{"bond": "C-C", "radicals_formed": "O=[C]c1ccncc1 + [CH]=CC(O)C(F)(F)F", "bond_dissociation_enthalpy_ev": 4.223}
{"bond": "C-C", "radicals_formed": "[CH]=CC(=O)c1ccncc1 + O[CH]C(F)(F)F", "bond_dissociation_enthalpy_ev": 4.257}
{"bond": "C-H", "radicals_formed": "O=C([C]=CC(O)C(F)(F)F)c1ccncc1 + [H] (hydrogen atom)", "bond_dissociation_enthalpy_ev": 4.647}
{"bond": "C-H", "radicals_formed": "O=C(C=CC(O)C(F)(F)F)c1c[c]ncc1 + [H] (hydrogen atom)", "bond_dissociation_enthalpy_ev": 4.666}
{"bond": "C-H", "radicals_formed": "O=C(C=[C]C(O)C(F)(F)F)c1ccncc1 + [H] (hydrogen atom)", "bond_dissociation_enthalpy_ev": 4.707}
{"bond": "O-H", "radicals_formed": "[O]C(C=CC(=O)c1ccncc1)C(F)(F)F + [H] (hydrogen atom)", "bond_dissociation_enthalpy_ev": 4.752}
{"bond": "C-H", "radicals_formed": "O=C(C=CC(O)C(F)(F)F)c1[c]cncc1 + [H] (hydrogen atom)", "bond_dissociation_enthalpy_ev": 4.862}
{"bond": "C-F", "radicals_formed": "O=C(C=CC(O)[C](F)F)c1ccncc1 + [F] (fluorine atom)", "bond_dissociation_enthalpy_ev": 5.526}